Proton affinities, calculated (gas phase, 298.15 K, ±0.02 eV):

**N#Cc1ccc(C2CC2)cc1 ((4-cyanophenyl)cyclopropane)**

ion formed,atom,proton affinity (eV)
[NH+]#Cc1ccc(C2CC2)cc1,N,8.633

**CNc1cccc(OCC(F)(F)F)c1**

ion formed,atom,proton affinity (eV)
C[NH2+]c1cccc(OCC(F)(F)F)c1,N,9.348
CNc1cccc([OH+]CC(F)(F)F)c1,O,7.993

**CC(=O)NCS(N)(=O)=O**

ion formed,atom,proton affinity (eV)
CC(=[OH+])NCS(N)(=O)=O,O,9.136

**COC(=O)c1cccc(C(=O)NCC(C)=O)c1**

ion formed,atom,proton affinity (eV)
COC(=O)c1cccc(C(=[OH+])NCC(C)=O)c1,O,9.451
COC(=[OH+])c1cccc(C(=O)NCC(C)=O)c1,O,8.876
C[OH+]C(=O)c1cccc(C(=O)NCC(C)=O)c1,O,7.979

**C=CCC(=O)C=CC**

ion formed,atom,proton affinity (eV)
C=CCC(=[OH+])C=CC,O,9.129

**C=CC=NC(=O)O**

ion formed,atom,proton affinity (eV)
C=CC=[NH+]C(=O)O,N,9.266
C=CC=NC(O)=[OH+],O,8.674